## Computed conformers (gas phase, atoms numbered as in the SMILES, hydrogens last, machine-learned potential, ±0.4 kJ/mol)

### CC#CCOC(=N)CCl

conformer,shape,relative energy (kJ/mol)
1,C3-C4-O5-C6 -179°; C4-O5-C6-N7 0°; O5-C6-C8-Cl9 180°,0.0
2,C3-C4-O5-C6 -79°; C4-O5-C6-N7 -4°; O5-C6-C8-Cl9 177°,2.1
3,C3-C4-O5-C6 68°; C4-O5-C6-N7 2°; O5-C6-C8-Cl9 71°,15.3
4,C3-C4-O5-C6 180°; C4-O5-C6-N7 3°; O5-C6-C8-Cl9 70°,19.5
5,C3-C4-O5-C6 67°; C4-O5-C6-N7 -160°; O5-C6-C8-Cl9 65°,22.9

17
CC#CCOC(=N)CCl conformer 1, 0.0 kJ/mol
C 0.4535 -0.3076 4.0153
C 0.5721 -0.0241 2.5890
C 0.6645 0.2070 1.4099
C 0.8203 0.5082 -0.0053
O -0.2929 -0.0626 -0.7123
C -0.2671 0.1329 -2.0429
N 0.6594 0.7678 -2.6188
C -1.4930 -0.5254 -2.6267
Cl -1.5899 -0.3446 -4.3842
H 0.2265 0.5988 4.5726
H -0.3436 -1.0266 4.1940
H 1.3805 -0.7257 4.4024
H 0.8415 1.5823 -0.1844
H 1.7445 0.0903 -0.4020
H 0.4868 0.7988 -3.6188
H -2.3840 -0.0831 -2.1915
H -1.4789 -1.5864 -2.3963

17
CC#CCOC(=N)CCl conformer 2, 2.1 kJ/mol
C -2.0112 1.8874 2.2045
C -0.7898 1.2859 1.6801
C 0.2106 0.7725 1.2463
C 1.4332 0.1694 0.7264
O 1.3795 -0.0114 -0.6969
C 0.6826 -1.0844 -1.1234
N 0.1747 -1.9280 -0.3367
C 0.6596 -1.0343 -2.6309
Cl -0.1544 -2.4317 -3.3490
H -1.8042 2.8544 2.6581
H -2.7341 2.0349 1.4045
H -2.4639 1.2441 2.9563
H 1.6157 -0.7910 1.2037
H 2.2816 0.8293 0.8845
H -0.2944 -2.6559 -0.8667
H 1.6769 -1.0034 -3.0090
H 0.1377 -0.1377 -2.9521

17
CC#CCOC(=N)CCl conformer 3, 15.3 kJ/mol
C 0.9143 -3.1269 0.8428
C 0.2502 -1.8372 0.9945
C -0.2913 -0.7669 1.1150
C -0.9355 0.5396 1.2276
O -0.2911 1.5439 0.4464
C -0.3805 1.4227 -0.9010
N -0.9846 0.5491 -1.5886
C 0.3630 2.5332 -1.5752
Cl 2.1215 2.3136 -1.3716
H 0.5294 -3.6574 -0.0256
H 1.9856 -2.9881 0.7130
H 0.7537 -3.7456 1.7231
H -0.8796 0.9077 2.2481
H -1.9888 0.4753 0.9447
H -1.4225 -0.1699 -1.0199
H 0.1105 3.4940 -1.1382
H 0.1456 2.5129 -2.6352

17
CC#CCOC(=N)CCl conformer 4, 19.5 kJ/mol
C 1.7132 2.1127 -2.8524
C 1.0668 1.0960 -2.0301
C 0.5350 0.2632 -1.3409
C -0.0961 -0.7696 -0.5343
O -0.2858 -0.2667 0.7876
C -0.8692 -1.1133 1.6650
N -1.2303 -2.3169 1.4986
C -1.0599 -0.4475 2.9920
Cl -2.3194 0.8100 2.8839
H 2.7700 1.8885 -2.9809
H 1.6248 3.0904 -2.3832
H 1.2498 2.1631 -3.8354
H -1.0635 -1.0487 -0.9583
H 0.5388 -1.6585 -0.5000
H -1.0439 -2.6622 0.5622
H -1.3843 -1.1844 3.7151
H -0.1463 0.0440 3.3111

### CC(=O)N/C=C\CC=O

conformer,shape,relative energy (kJ/mol)
1,C1-C2-N4-C5 173°; C2-N4-C5-C6 177°; C5-C6-C7-C8 68°; C6-C7-C8-O9 -95°; hydrogen bond N4-H···O9 2.09 Å,0.0
2,C1-C2-N4-C5 178°; C2-N4-C5-C6 180°; C5-C6-C7-C8 -1°; C6-C7-C8-O9 1°; hydrogen bond N4-H···O9 1.85 Å,10.8
3,C1-C2-N4-C5 2°; C2-N4-C5-C6 -172°; C5-C6-C7-C8 -70°; C6-C7-C8-O9 95°; hydrogen bond N4-H···O9 2.18 Å,13.2
4,C1-C2-N4-C5 178°; C2-N4-C5-C6 -178°; C5-C6-C7-C8 -97°; C6-C7-C8-O9 -123°,15.3
5,C1-C2-N4-C5 178°; C2-N4-C5-C6 177°; C5-C6-C7-C8 97°; C6-C7-C8-O9 124°,15.3

18
CC(=O)N/C=C\CC=O conformer 1, 0.0 kJ/mol
C 0.8050 -1.8206 -2.1369
C -0.3977 -1.5654 -1.2670
O -1.4590 -2.1335 -1.4163
N -0.2039 -0.6099 -0.2931
C -1.2478 -0.1527 0.4969
C -1.1023 0.7262 1.4976
C 0.2377 1.2943 1.8989
C 0.7200 2.1851 0.7860
O 1.4706 1.8051 -0.0865
H 1.7395 -1.6137 -1.6197
H 0.7456 -1.1728 -3.0110
H 0.7835 -2.8524 -2.4717
H 0.6767 -0.1171 -0.2729
H -2.2039 -0.5840 0.2422
H -1.9850 1.0376 2.0337
H 0.9721 0.5005 2.0464
H 0.1445 1.8682 2.8190
H 0.3043 3.2052 0.7543

18
CC(=O)N/C=C\CC=O conformer 2, 10.8 kJ/mol
C -1.0096 1.1760 -2.6241
C -0.3867 -0.1022 -2.1250
O -0.1685 -1.0539 -2.8491
N -0.1131 -0.1106 -0.7809
C 0.4258 -1.2216 -0.1577
C 0.7528 -1.3809 1.1313
C 0.6790 -0.4953 2.3423
C 0.1740 0.9155 2.3434
O -0.2568 1.5656 1.4189
H -0.7181 2.0375 -2.0268
H -0.7205 1.3237 -3.6595
H -2.0938 1.0776 -2.5810
H -0.2982 0.7068 -0.2172
H 0.5882 -2.0405 -0.8429
H 1.1613 -2.3553 1.3646
H 1.6753 -0.4251 2.7981
H 0.0864 -0.9941 3.1204
H 0.2225 1.3768 3.3451

18
CC(=O)N/C=C\CC=O conformer 3, 13.2 kJ/mol
C -2.0136 1.5955 1.3940
C -1.5597 0.1582 1.3728
O -2.0409 -0.6884 2.0958
N -0.5594 -0.1754 0.4843
C 0.0996 0.6908 -0.3714
C 0.9582 0.3109 -1.3287
C 1.2896 -1.1332 -1.6077
C 2.1071 -1.6584 -0.4560
O 1.6191 -2.2506 0.4792
H -1.2035 2.2522 1.7099
H -2.3487 1.9196 0.4099
H -2.8317 1.6707 2.1009
H -0.2501 -1.1377 0.5459
H -0.1220 1.7376 -0.2323
H 1.4364 1.0826 -1.9114
H 1.8528 -1.2176 -2.5350
H 0.3828 -1.7356 -1.6843
H 3.1839 -1.4212 -0.4660

18
CC(=O)N/C=C\CC=O conformer 4, 15.3 kJ/mol
C -1.1356 2.8291 -0.6078
C -0.0879 1.8723 -1.1143
O 0.6883 2.1549 -2.0014
N -0.0919 0.6352 -0.5092
C 0.7815 -0.3782 -0.8919
C 0.8025 -1.6120 -0.3783
C -0.0845 -2.1191 0.7207
C 0.6272 -2.0318 2.0515
O 0.8083 -2.9687 2.7871
H -1.4843 2.5823 0.3930
H -0.7220 3.8324 -0.6153
H -1.9851 2.8062 -1.2888
H -0.7541 0.4704 0.2262
H 1.4588 -0.0716 -1.6738
H 1.5480 -2.2928 -0.7622
H -0.3738 -3.1551 0.5567
H -1.0018 -1.5271 0.7947
H 1.0065 -1.0263 2.3131

### C[S@@](=O)CC(=O)C(=O)Cc1ccncc1

conformer,shape,relative energy (kJ/mol)
1,C1-S2-C4-C5 -75°; S2-C4-C5-O6 97°; C4-C5-C7-O8 -37°; C5-C7-C9-C10 -165°; C7-C9-C10-C11 69°,0.0
2,C1-S2-C4-C5 -75°; S2-C4-C5-O6 97°; C4-C5-C7-O8 -37°; C5-C7-C9-C10 -169°; C7-C9-C10-C11 -110°,0.0
3,C1-S2-C4-C5 -112°; S2-C4-C5-O6 -117°; C4-C5-C7-O8 34°; C5-C7-C9-C10 162°; C7-C9-C10-C11 104°,3.4
4,C1-S2-C4-C5 -77°; S2-C4-C5-O6 92°; C4-C5-C7-O8 -26°; C5-C7-C9-C10 88°; C7-C9-C10-C11 72°,3.5
5,C1-S2-C4-C5 65°; S2-C4-C5-O6 -109°; C4-C5-C7-O8 28°; C5-C7-C9-C10 64°; C7-C9-C10-C11 -111°,4.6

### NCNS(=O)(=O)CO

conformer,shape,relative energy (kJ/mol)
1,H9-N1-C2-N3 79°; N1-C2-N3-S4 82°; C2-N3-S4-O5 39°; N3-S4-C7-O8 65°; S4-C7-O8-H16 -58°; hydrogen bond O8-H···N1 1.88 Å,0.0
2,H9-N1-C2-N3 163°; N1-C2-N3-S4 -88°; C2-N3-S4-O5 -156°; N3-S4-C7-O8 -67°; S4-C7-O8-H16 52°; hydrogen bond O8-H···N1 1.90 Å,0.2
3,H9-N1-C2-N3 -62°; N1-C2-N3-S4 -72°; C2-N3-S4-O5 12°; N3-S4-C7-O8 67°; S4-C7-O8-H16 59°,1.8
4,H9-N1-C2-N3 -62°; N1-C2-N3-S4 85°; C2-N3-S4-O5 -173°; N3-S4-C7-O8 65°; S4-C7-O8-H16 58°,2.7
5,H9-N1-C2-N3 74°; N1-C2-N3-S4 -153°; C2-N3-S4-O5 173°; N3-S4-C7-O8 65°; S4-C7-O8-H16 58°,10.3

16
NCNS(=O)(=O)CO conformer 1, 0.0 kJ/mol
N -0.1820 1.4569 1.1423
C -1.2551 0.5121 0.8086
N -1.1084 -0.0570 -0.5067
S -0.1250 -1.3296 -0.8175
O -0.2458 -2.2085 0.2978
O -0.4270 -1.7333 -2.1529
C 1.5492 -0.6757 -0.8594
O 1.9817 -0.1775 0.3573
H -0.3442 2.3540 0.7027
H -0.1638 1.6194 2.1416
H -1.2183 -0.3088 1.5195
H -2.2437 0.9690 0.8538
H -1.3050 0.5150 -1.3122
H 1.5479 0.0579 -1.6712
H 2.1714 -1.5229 -1.1435
H 1.3681 0.5291 0.6399

16
NCNS(=O)(=O)CO conformer 2, 0.2 kJ/mol
N 0.2967 1.8481 -0.2002
C 0.8239 1.0165 0.8773
N 1.0020 -0.3401 0.3918
S -0.2527 -1.4144 0.4759
O 0.3550 -2.7082 0.4845
O -1.1551 -1.0014 1.5025
C -1.0505 -1.1956 -1.1149
O -1.6411 0.0480 -1.2644
H -0.0934 2.7044 0.1703
H 1.0296 2.0970 -0.8520
H 1.7943 1.3496 1.2459
H 0.1086 1.0385 1.6981
H 1.8642 -0.8027 0.6364
H -1.8207 -1.9648 -1.1477
H -0.2734 -1.4190 -1.8501
H -0.9874 0.7441 -1.0534

16
NCNS(=O)(=O)CO conformer 3, 1.8 kJ/mol
N -1.6640 1.4224 -1.2950
C -1.0759 0.1151 -1.2281
N -0.8727 -0.4747 0.1091
S 0.2815 0.1000 1.0970
O 0.7673 1.3434 0.5667
O -0.1997 -0.0108 2.4370
C 1.6496 -1.0361 0.9185
O 2.1989 -0.9544 -0.3618
H -2.5944 1.4353 -0.9022
H -1.0953 2.0893 -0.7913
H -1.7020 -0.5892 -1.7706
H -0.1024 0.1368 -1.7076
H -1.7000 -0.7267 0.6298
H 1.2747 -2.0424 1.0775
H 2.3475 -0.7630 1.7136
H 2.4870 -0.0451 -0.4924

16
NCNS(=O)(=O)CO conformer 4, 2.7 kJ/mol
N 1.9752 -1.7748 0.1687
C 1.3179 -0.7691 -0.6104
N -0.1604 -0.7899 -0.5418
S -0.9082 -0.0234 0.6727
O -2.2978 -0.3489 0.5894
O -0.1368 -0.2561 1.8527
C -0.8197 1.7300 0.3225
O -1.5445 2.0306 -0.8332
H 1.7519 -1.6471 1.1467
H 1.6533 -2.6949 -0.0979
H 1.6925 0.2043 -0.2936
H 1.5679 -0.8977 -1.6606
H -0.6658 -0.7279 -1.4129
H 0.2201 2.0042 0.1634
H -1.1956 2.2234 1.2216
H -2.4500 1.7373 -0.6874

### CC(=O)Nc1ncnc2[nH]c(O[C@@H]3C[C@@H]3S)nc12

conformer,shape,relative energy (kJ/mol)
1,C1-C2-N4-C5 0°; C2-N4-C5-N6 -1°; N10-C11-O12-C13 -177°; C11-O12-C13-C14 149°; C14-C15-S16-H29 -147°,0.0
2,C1-C2-N4-C5 0°; C2-N4-C5-N6 -2°; N10-C11-O12-C13 -176°; C11-O12-C13-C14 146°; C14-C15-S16-H29 56°,5.1
3,C1-C2-N4-C5 1°; C2-N4-C5-N6 1°; N10-C11-O12-C13 178°; C11-O12-C13-C14 -85°; C14-C15-S16-H29 -143°,8.1

### Cc1cc(C(N)=O)c(C#N)s1

conformer,shape,relative energy (kJ/mol)
1,C3-C4-C5-N6 -180°; C4-C5-N6-H16 -179°,0.0
2,C3-C4-C5-N6 21°; C4-C5-N6-H16 22°,15.8

17
Cc1cc(C(N)=O)c(C#N)s1 conformer 1, 0.0 kJ/mol
C 0.3233 -3.0348 1.0060
C 0.2904 -1.6767 0.3844
C -0.3695 -0.5645 0.8228
C -0.1870 0.5726 -0.0058
C -0.8522 1.8630 0.3572
N -0.6639 2.9256 -0.4575
O -1.5385 1.9202 1.3620
C 0.6288 0.2858 -1.0814
C 1.0441 1.1519 -2.1220
N 1.3623 1.8927 -2.9566
S 1.1550 -1.3509 -1.0649
H -0.3048 -3.0391 1.8933
H -0.0474 -3.7947 0.3198
H 1.3346 -3.3110 1.3004
H -0.9774 -0.5296 1.7130
H -1.1079 3.7851 -0.1913
H -0.0899 2.9045 -1.2796

17
Cc1cc(C(N)=O)c(C#N)s1 conformer 2, 15.8 kJ/mol
C -2.6831 -1.3548 0.3830
C -1.2748 -0.9673 0.0685
C -0.6918 0.2632 0.1926
C 0.6665 0.2937 -0.2270
C 1.5600 1.4853 -0.2268
N 1.1716 2.4984 0.6046
O 2.5376 1.5574 -0.9407
C 1.0920 -0.9385 -0.6667
C 2.3736 -1.3264 -1.1389
N 3.3885 -1.7366 -1.5191
S -0.1585 -2.1122 -0.5570
H -3.2050 -1.7045 -0.5065
H -2.7201 -2.1477 1.1283
H -3.2175 -0.4925 0.7749
H -1.2364 1.1293 0.5392
H 0.5668 2.3035 1.3805
H 1.8306 3.2498 0.7112